**Calculated conformers (gas phase, atoms numbered as in the SMILES, hydrogens last, machine-learned potential, ±0.004 eV)**

O=Cc1cccc(C(=O)OCBr)c1:

| conformer | shape | energy above the lowest (eV) |
| --- | --- | --- |
| 1 | O1-C2-C3-C4 -180°; C6-C7-C8-O9 0°; C7-C8-O10-C11 -178°; C8-O10-C11-Br12 84° | 0.000 |
| 2 | O1-C2-C3-C4 0°; C6-C7-C8-O9 180°; C7-C8-O10-C11 -180°; C8-O10-C11-Br12 -179° | 0.065 |
| 3 | O1-C2-C3-C4 1°; C6-C7-C8-O9 -1°; C7-C8-O10-C11 180°; C8-O10-C11-Br12 -179° | 0.065 |
| 4 | O1-C2-C3-C4 -180°; C6-C7-C8-O9 -1°; C7-C8-O10-C11 -179°; C8-O10-C11-Br12 164° | 0.090 |
| 5 | O1-C2-C3-C4 -179°; C6-C7-C8-O9 179°; C7-C8-O10-C11 180°; C8-O10-C11-Br12 -180° | 0.094 |

CN[C@@](F)(c1cnon1)[C@@H](F)NCN:

| conformer | shape | energy above the lowest (eV) |
| --- | --- | --- |
| 1 | C1-N2-C3-F4 -60°; N2-C3-C5-C6 -129°; N2-C3-C10-F11 46°; C3-C10-N12-C13 174°; C10-N12-C13-N14 -167° | 0.000 |
| 2 | C1-N2-C3-F4 -56°; N2-C3-C5-C6 48°; N2-C3-C10-F11 48°; C3-C10-N12-C13 175°; C10-N12-C13-N14 77° | 0.021 |
| 3 | C1-N2-C3-F4 -48°; N2-C3-C5-C6 -158°; N2-C3-C10-F11 -168°; C3-C10-N12-C13 -66°; C10-N12-C13-N14 105° | 0.171 |
| 4 | C1-N2-C3-F4 77°; N2-C3-C5-C6 -142°; N2-C3-C10-F11 180°; C3-C10-N12-C13 178°; C10-N12-C13-N14 -174° | 0.181 |
| 5 | C1-N2-C3-F4 -57°; N2-C3-C5-C6 52°; N2-C3-C10-F11 49°; C3-C10-N12-C13 177°; C10-N12-C13-N14 -161° | 0.225 |